Reaction energies, computed (gas phase, 298.15 K, ±2 kJ/mol)

| reaction | type | heat of reaction (kJ/mol) |
| --- | --- | --- |
| OC1OC1Cl + ClCl = OC1OC1(Cl)Cl + Cl | chlorination of a saturated carbon | -112 |